# Geometry, calculated (isolated molecules, Å, at the energy minimum)

## ClC1=CC1, C3H3Cl

7
ClC1=CC1
Cl -2.225 -1.008 0.165
C -0.733 -0.226 0.142
C 0.026 0.719 0.583
C 0.623 -0.222 -0.466
H 0.210 1.569 1.209
H 1.348 -0.967 -0.152
H 0.750 0.136 -1.482

Rotational constants (GHz): 23.340, 3.846, 3.376

## ClC1C=C1, C3H3Cl

7
ClC1C=C1
Cl 2.043 0.692 -0.180
C 0.410 0.294 0.450
C -0.312 -0.867 -0.092
C -0.742 0.303 -0.465
H 0.358 0.605 1.483
H -0.354 -1.938 -0.143
H -1.402 0.912 -1.052

Rotational constants (GHz): 21.482, 3.999, 3.792